Bond dissociation enthalpies (computed, gas phase, 298.15 K, ±0.02 eV):

CCNC(=O)CC(C)=O:

bond: radicals formed | bond dissociation enthalpy (eV)
N-H: CC[N]C(=O)CC(C)=O + [H] | 4.760
C-H: [CH2]CNC(=O)CC(C)=O + [H] | 4.448
C-N: CC[NH] + CC(=O)C[C]=O | 4.303
C-N: [CH2]C + CC(=O)CC([NH])=O | 4.250
C-H: [CH2]C(=O)CC(=O)NCC + [H] | 4.170
C-H: C[CH]NC(=O)CC(C)=O + [H] | 4.016
C-H: CCNC(=O)[CH]C(C)=O + [H] | 3.940
C-C: CCNC(=O)C[C]=O + [CH3] | 3.728
C-C: [CH3] + [CH2]NC(=O)CC(C)=O | 3.612
C-C: CCN[C]=O + [CH2]C(C)=O | 3.601
C-C: [CH2]C(=O)NCC + C[C]=O | 3.520

CCNC(=O)CC1CC1:

C-H: CCNC(=O)CC1[CH]C1 + [H] | 4.725
N-H: CC[N]C(=O)CC1CC1 + [H] | 4.693
C-H: CCNC(=O)C[C]1CC1 + [H] | 4.602
C-H: [CH2]CNC(=O)CC1CC1 + [H] | 4.430
C-N: CC[NH] + O=[C]CC1CC1 | 4.205
C-N: [CH2]C + [NH]C(=O)CC1CC1 | 4.171
C-C: [CH2]C(=O)NCC + [CH]1CC1 | 4.142
C-H: C[CH]NC(=O)CC1CC1 + [H] | 4.071
C-H: CCNC(=O)[CH]C1CC1 + [H] | 3.969
C-C: CCN[C]=O + [CH2]C1CC1 | 3.693
C-C: [CH3] + [CH2]NC(=O)CC1CC1 | 3.617

CCNC(=O)CCO:

N-H: CC[N]C(=O)CCO + [H] | 4.680
O-H: CCNC(=O)CC[O] + [H] | 4.648
C-H: [CH2]CNC(=O)CCO + [H] | 4.434
C-N: CC[NH] + O=[C]CCO | 4.265
C-O: [CH2]CC(=O)NCC + [OH] | 4.225
C-N: [CH2]C + [NH]C(=O)CCO | 4.205
C-H: CCNC(=O)[CH]CO + [H] | 4.169
C-H: CCNC(=O)C[CH]O + [H] | 4.064
C-H: C[CH]NC(=O)CCO + [H] | 4.042
C-C: CCN[C]=O + [CH2]CO | 3.938
C-C: [CH2]C(=O)NCC + [CH2]O | 3.740
C-C: [CH3] + [CH2]NC(=O)CCO | 3.640

CCNC(=O)CN=[N+]=[N-]:

N-H: CC[N]C(=O)CN=[N+]=[N-] + [H] | 4.735
C-H: [CH2]CNC(=O)CN=[N+]=[N-] + [H] | 4.437
C-N: CC[NH] + [N-]=[N+]=NC[C]=O | 4.278
C-N: [CH2]C + [N-]=[N+]=NCC([NH])=O | 4.263
C-H: C[CH]NC(=O)CN=[N+]=[N-] + [H] | 4.028
C-H: CCNC(=O)[CH]N=[N+]=[N-] + [H] | 3.748
C-C: [CH3] + [CH2]NC(=O)CN=[N+]=[N-] | 3.629
C-C: CCN[C]=O + [CH2]N=[N+]=[N-] | 3.435
C-N: [CH2]C(=O)NCC + [N]=[N+]=[N-] | 2.976